Conformers of C#CCCSCOC, calculated (gas phase, atoms numbered as in the SMILES, hydrogens last, ±0.1 kcal/mol)

conformer  shape                                                                   relative energy (kcal/mol)
1          C2-C3-C4-S5 180°; C3-C4-S5-C6 -79°; C4-S5-C6-O7 -65°; S5-C6-O7-C8 -70°  0.00
2          C2-C3-C4-S5 60°; C3-C4-S5-C6 75°; C4-S5-C6-O7 -69°; S5-C6-O7-C8 -67°    0.05
3          C2-C3-C4-S5 -67°; C3-C4-S5-C6 95°; C4-S5-C6-O7 65°; S5-C6-O7-C8 70°     0.40
4          C2-C3-C4-S5 -58°; C3-C4-S5-C6 -58°; C4-S5-C6-O7 -55°; S5-C6-O7-C8 -69°  0.77
5          C2-C3-C4-S5 63°; C3-C4-S5-C6 165°; C4-S5-C6-O7 -67°; S5-C6-O7-C8 -71°   1.12